Electron affinities of radicals, calculated (gas phase, 298.15 K, machine-learned potential, ±0.5 kcal/mol):

| radical | anion | electron affinity (kcal/mol) |
| --- | --- | --- |
| [NH]CC(N)CS | [NH-]CC(N)CS | 28.4 |
| C=C[C](N)C(=O)NC | C=C[C-](N)C(=O)NC | 30.1 |
| CCC=C[CH]C(N)=O | CCC=C[CH-]C(N)=O | 34.8 |
| C=CC([NH])C(=O)NC | C=CC([NH-])C(=O)NC | 38.6 |
| NCC(N)C[S] | NCC(N)C[S-] | 53.1 |
| [O]N=C[N+](=O)[O-] | O=[N+]([O-])C=N[O-] | 65.4 |
| C=CC(N)C(=O)[N]C | C=CC(N)C(=O)[N-]C | 66.8 |
| CCC=CCC([NH])=O | CCC=CCC([NH-])=O | 67.0 |